# Vibrations, computed (isolated molecules, harmonic)

## CC(=O)N[C@@H]1C[C@H]1c1ccc(N)cc1, C11H14N2O

Harmonic vibrations (cm^-1): 35, 45, 56, 62, 77, 105, 169, 218, 271, 295, 346, 376, 380, 418, 422, 425, 492, 504, 548, 629, 639, 650, 654, 716, 756, 828, 837, 844, 854, 927, 934, 956, 976, 995, 1014, 1037, 1043, 1060, 1070, 1094, 1099, 1124, 1142, 1192, 1199, 1240, 1251, 1285, 1301, 1321, 1349, 1356, 1404, 1434, 1463, 1480, 1492, 1501, 1535, 1564, 1630, 1657, 1675, 1749, 3058, 3143, 3144, 3146, 3152, 3156, 3165, 3168, 3183, 3185, 3236, 3563, 3649, 3665
Zero-point energy: 614.9 kJ/mol
Entropy at 298.15 K (vibrations below 60 cm^-1 counted as 60): 495.3 J/(mol K)
Rotational constants (GHz): 1.720, 0.326, 0.281

## C[C@@H](C=O)/C=C\S(C)(=O)=O, C6H10O3S

Harmonic vibrations (cm^-1): 39, 83, 109, 130, 163, 213, 230, 248, 281, 298, 340, 358, 417, 485, 513, 627, 642, 720, 776, 810, 854, 919, 946, 985, 986, 990, 1063, 1117, 1157, 1175, 1244, 1295, 1336, 1353, 1368, 1393, 1412, 1427, 1458, 1470, 1507, 1512, 1673, 1782, 2940, 3042, 3058, 3076, 3121, 3130, 3144, 3164, 3180, 3194
Zero-point energy: 412.4 kJ/mol
Entropy at 298.15 K (vibrations below 60 cm^-1 counted as 60): 435.1 J/(mol K)
Rotational constants (GHz): 2.145, 0.813, 0.718

## C#C[C@@H]1CSCC[C@@]1(SC[C@@]1(Cl)CCN[C@H]1C#N)C(N)=O, C14H18ClN3OS2

Harmonic vibrations (cm^-1): 24, 43, 52, 55, 69, 85, 95, 110, 116, 127, 134, 160, 180, 203, 226, 231, 259, 277, 293, 307, 332, 345, 360, 378, 380, 407, 440, 457, 470, 504, 514, 542, 586, 623, 636, 640, 654, 657, 679, 690, 698, 738, 756, 773, 790, 835, 844, 876, 890, 892, 919, 945, 951, 974, 996, 1007, 1027, 1044, 1078, 1087, 1103, 1126, 1138, 1151, 1163, 1201, 1218, 1227, 1230, 1249, 1262, 1263, 1293, 1306, 1314, 1332, 1336, 1339, 1344, 1372, 1379, 1383, 1446, 1470, 1471, 1479, 1489, 1491, 1534, 1627, 1752, 2173, 2273, 3044, 3045, 3050, 3056, 3061, 3072, 3080, 3092, 3096, 3107, 3111, 3114, 3137, 3139, 3461, 3579, 3583, 3710
Zero-point energy: 807.1 kJ/mol
Entropy at 298.15 K (vibrations below 60 cm^-1 counted as 60): 644.6 J/(mol K)
Rotational constants (GHz): 0.468, 0.170, 0.154

## C#C[C@@H]1CSCC[C@]1(SC[C@@]1(Cl)CCN[C@H]1C#N)C(N)=O, C14H18ClN3OS2

Harmonic vibrations (cm^-1): 22, 29, 47, 56, 66, 84, 93, 100, 122, 133, 143, 162, 178, 194, 225, 228, 251, 279, 298, 317, 331, 349, 363, 371, 381, 389, 413, 467, 477, 489, 511, 538, 571, 612, 644, 648, 665, 678, 682, 699, 725, 745, 778, 786, 790, 812, 818, 863, 886, 909, 918, 928, 951, 970, 999, 1034, 1036, 1067, 1070, 1095, 1110, 1117, 1130, 1154, 1168, 1172, 1201, 1223, 1237, 1246, 1264, 1266, 1301, 1309, 1322, 1332, 1332, 1344, 1346, 1376, 1381, 1398, 1460, 1464, 1472, 1476, 1480, 1489, 1524, 1635, 1742, 2163, 2290, 3033, 3056, 3061, 3065, 3068, 3069, 3075, 3118, 3120, 3122, 3124, 3127, 3132, 3140, 3456, 3562, 3566, 3708
Zero-point energy: 807.5 kJ/mol
Entropy at 298.15 K (vibrations below 60 cm^-1 counted as 60): 646.5 J/(mol K)
Rotational constants (GHz): 0.442, 0.160, 0.140

## C#C[C@@H]1CSCC[C@]1(SC[C@]1(Cl)CCN[C@@H]1C#N)C(N)=O, C14H18ClN3OS2

Harmonic vibrations (cm^-1): 22, 35, 54, 59, 71, 82, 94, 100, 108, 130, 140, 164, 181, 206, 216, 231, 252, 280, 298, 304, 309, 355, 357, 367, 376, 430, 450, 477, 488, 518, 535, 541, 574, 643, 648, 657, 659, 666, 674, 681, 704, 712, 766, 782, 787, 828, 830, 862, 881, 892, 918, 932, 967, 974, 1014, 1025, 1035, 1037, 1074, 1081, 1105, 1119, 1131, 1145, 1173, 1196, 1200, 1232, 1239, 1245, 1247, 1270, 1294, 1309, 1313, 1333, 1342, 1346, 1347, 1364, 1380, 1388, 1465, 1467, 1472, 1472, 1477, 1489, 1528, 1618, 1761, 2178, 2287, 3036, 3049, 3055, 3057, 3059, 3060, 3072, 3105, 3111, 3112, 3115, 3117, 3119, 3138, 3464, 3577, 3578, 3701
Zero-point energy: 807.4 kJ/mol
Entropy at 298.15 K (vibrations below 60 cm^-1 counted as 60): 645.8 J/(mol K)
Rotational constants (GHz): 0.464, 0.163, 0.139

## CCN(C#CCc1noc(OC(C)=O)n1)C(=O)c1nnns1, C11H10N6O4S

Harmonic vibrations (cm^-1): 17, 28, 38, 42, 53, 56, 65, 76, 83, 94, 104, 129, 139, 199, 204, 218, 243, 272, 295, 312, 337, 370, 377, 403, 437, 467, 488, 555, 573, 581, 594, 611, 641, 652, 672, 708, 716, 763, 769, 784, 841, 853, 886, 927, 935, 948, 952, 1015, 1022, 1026, 1047, 1071, 1092, 1118, 1139, 1188, 1207, 1224, 1264, 1295, 1328, 1347, 1347, 1394, 1406, 1418, 1420, 1431, 1472, 1476, 1482, 1487, 1492, 1501, 1512, 1573, 1640, 1742, 1876, 2349, 3048, 3054, 3068, 3087, 3114, 3125, 3134, 3149, 3153, 3188
Zero-point energy: 580.3 kJ/mol
Entropy at 298.15 K (vibrations below 60 cm^-1 counted as 60): 648.5 J/(mol K)
Rotational constants (GHz): 0.436, 0.198, 0.153